## Calculated conformers of C[Si](C)(CNC(=O)[C@@H]1NCC[C@@H]2CCCC[C@@H]21)[C@H]1C[C@@H](S)CCN1 (gas phase, atoms numbered as in the SMILES, hydrogens last, machine-learned potential, ±0.4 kJ/mol)

conformer  shape                                                                                                                        relative energy (kJ/mol)
1          C1-Si2-C4-N5 78°; Si2-C4-N5-C6 -104°; C4-N5-C6-O7 -2°; N5-C6-C8-N9 -22°; C1-Si2-C18-C19 72°                                  0.00
2          C1-Si2-C4-N5 53°; Si2-C4-N5-C6 118°; C4-N5-C6-O7 6°; N5-C6-C8-N9 -12°; C1-Si2-C18-C19 -75°; hydrogen bond N5-H···N9 2.06 Å   5.57
3          C1-Si2-C4-N5 -151°; Si2-C4-N5-C6 -48°; C4-N5-C6-O7 6°; N5-C6-C8-N9 -2°; C1-Si2-C18-C19 -86°; hydrogen bond N5-H···N9 2.09 Å  13.69
4          C1-Si2-C4-N5 174°; Si2-C4-N5-C6 165°; C4-N5-C6-O7 -8°; N5-C6-C8-N9 18°; C1-Si2-C18-C19 157°                                  14.43
5          C1-Si2-C4-N5 54°; Si2-C4-N5-C6 160°; C4-N5-C6-O7 3°; N5-C6-C8-N9 4°; C1-Si2-C18-C19 -178°; hydrogen bond N5-H···N9 2.10 Å    27.25